**Proton affinities of NC1COC(C2CC2)C1 (computed, isolated molecules, 298.15 K, from a machine-learned potential, ±2 kJ/mol)**

ion formed	atom	proton affinity (kJ/mol)
[NH3+]C1COC(C2CC2)C1	N	930.3
NC1C[OH+]C(C2CC2)C1	O	877.4